## Enthalpies of homolysis (calculated, gas phase, 298.15 K, some bonds left out, ±2 kJ/mol)

### Nc1ccc(C(N)C(=O)NCC=O)cc1

bond: radicals formed; enthalpy of homolysis (kJ/mol)
C-N: amino radical ([NH2]) + NC(C(=O)NCC=O)c1cc[c]cc1; 436.2
C-C: Nc1cc[c]cc1 + N[CH]C(=O)NCC=O; 378.6
C-N: Nc1ccc([CH]C(=O)NCC=O)cc1 + amino radical ([NH2]); 312.7
C-C: N[CH]c1ccc(N)cc1 + O=[C]NCC=O; 301.0
C-N: Nc1ccc(C(N)[C]=O)cc1 + [NH]CC=O; 416.7
C-N: [NH]C(=O)C(N)c1ccc(N)cc1 + [CH2]C=O; 381.0
C-C: [CH2]NC(=O)C(N)c1ccc(N)cc1 + formyl radical ([CH]=O); 322.3
N-H: [NH]c1ccc(C(N)C(=O)NCC=O)cc1 + hydrogen atom ([H]); 378.9
C-H: Nc1[c]cc(C(N)C(=O)NCC=O)cc1 + hydrogen atom ([H]); 473.9
C-H: Nc1c[c]c(C(N)C(=O)NCC=O)cc1 + hydrogen atom ([H]); 470.7
C-H: N[C](C(=O)NCC=O)c1ccc(N)cc1 + hydrogen atom ([H]); 331.2
N-H: [NH]C(C(=O)NCC=O)c1ccc(N)cc1 + hydrogen atom ([H]); 421.9
N-H: Nc1ccc(C(N)C(=O)[N]CC=O)cc1 + hydrogen atom ([H]); 466.4
C-H: Nc1ccc(C(N)C(=O)N[CH]C=O)cc1 + hydrogen atom ([H]); 331.9
C-H: Nc1ccc(C(N)C(=O)NC[C]=O)cc1 + hydrogen atom ([H]); 378.1

### CC(=O)OCC(=O)C=C(O)C1CC1

C-C: methyl radical ([CH3]) + O=[C]OCC(=O)C=C(O)C1CC1; 397.6
C-O: acetyl radical (C[C]=O) + [O]CC(=O)C=C(O)C1CC1; 414.1
C-O: CC([O])=O + [CH2]C(=O)C=C(O)C1CC1; 338.2
C-C: [CH2]OC(C)=O + O=[C]C=C(O)C1CC1; 359.8
C-C: CC(=O)OC[C]=O + [CH]=C(O)C1CC1; 465.1
C-O: CC(=O)OCC(=O)C=[C]C1CC1 + hydroxyl radical ([OH]); 493.5
C-H: [CH2]C(=O)OCC(=O)C=C(O)C1CC1 + hydrogen atom ([H]); 412.3
C-H: CC(=O)O[CH]C(=O)C=C(O)C1CC1 + hydrogen atom ([H]); 367.1
C-H: CC(=O)OCC(=O)[C]=C(O)C1CC1 + hydrogen atom ([H]); 485.8
O-H: CC(=O)OCC(=O)C=C([O])C1CC1 + hydrogen atom ([H]); 384.1
C-H: CC(=O)OCC(=O)C=C(O)[C]1CC1 + hydrogen atom ([H]); 414.3
C-H: CC(=O)OCC(=O)C=C(O)C1[CH]C1 + hydrogen atom ([H]); 454.7

### NCCNCC1CC1

C-N: amino radical ([NH2]) + [CH2]CNCC1CC1; 361.1
C-C: [CH2]N + [CH2]NCC1CC1; 315.0
C-N: [CH2]CN + [NH]CC1CC1; 350.3
C-N: [NH]CCN + [CH2]C1CC1; 333.5
C-C: [CH2]NCCN + [CH]1CC1; 378.4
N-H: [NH]CCNCC1CC1 + hydrogen atom ([H]); 417.0
C-H: N[CH]CNCC1CC1 + hydrogen atom ([H]); 383.0
C-H: NC[CH]NCC1CC1 + hydrogen atom ([H]); 383.2
N-H: NCC[N]CC1CC1 + hydrogen atom ([H]); 395.5
C-H: NCCN[CH]C1CC1 + hydrogen atom ([H]); 381.2
C-H: NCCNC[C]1CC1 + hydrogen atom ([H]); 447.3
C-H: NCCNCC1[CH]C1 + hydrogen atom ([H]); 454.5

### CC(=O)Nc1ncc(C(C)(C)C)cn1

C-C: methyl radical ([CH3]) + CC(C)(C)c1cnc(N[C]=O)nc1; 370.3
C-N: acetyl radical (C[C]=O) + CC(C)(C)c1cnc([NH])nc1; 380.8
C-N: CC([NH])=O + CC(C)(C)c1cn[c]nc1; 471.8
C-C: CC(=O)Nc1nc[c]cn1 + tert-butyl radical (C[C](C)C); 427.1
C-C: C[C](C)c1cnc(NC(C)=O)nc1 + methyl radical ([CH3]); 319.8
C-H: [CH2]C(=O)Nc1ncc(C(C)(C)C)cn1 + hydrogen atom ([H]); 409.8
N-H: CC(=O)[N]c1ncc(C(C)(C)C)cn1 + hydrogen atom ([H]); 441.9
C-H: CC(=O)Nc1n[c]c(C(C)(C)C)cn1 + hydrogen atom ([H]); 440.3
C-H: [CH2]C(C)(C)c1cnc(NC(C)=O)nc1 + hydrogen atom ([H]); 427.7